Geometry, calculated (isolated molecules, Å, at the energy minimum)

OB(O)/C=C\C=C\B(O)O, C4H8B2O4

Rotational constants (GHz): 3.394, 0.484, 0.424

18
C4H8B2O4
O 0.911 3.919 0.182
B 0.582 2.590 0.166
O 0.396 1.992 1.379
C 0.433 1.810 -1.175
C 0.139 0.505 -1.354
C -0.108 -0.469 -0.304
C -0.388 -1.762 -0.556
B -0.647 -2.828 0.549
O -0.869 -4.113 0.158
O -0.667 -2.554 1.888
H 1.027 4.294 -0.691
H 0.530 2.620 2.093
H 0.587 2.380 -2.088
H 0.074 0.113 -2.365
H -0.049 -0.098 0.712
H -0.426 -2.076 -1.595
H -1.015 -4.691 0.910
H -0.511 -1.631 2.091

OB(O)/C=C\C=C/C1CC1, C7H11BO2

Rotational constants (GHz): 4.846, 0.443, 0.419

21
C7H11BO2
O 0.938 1.948 -4.237
B 0.725 1.115 -3.168
O 0.873 -0.221 -3.397
C 0.334 1.681 -1.773
C 0.090 1.004 -0.629
C 0.141 -0.435 -0.459
C -0.106 -1.074 0.700
C -0.466 -0.479 1.994
C 0.030 -1.153 3.254
C -1.418 -1.237 2.891
H 0.821 2.873 -4.023
H 1.112 -0.386 -4.312
H 0.243 2.762 -1.696
H -0.171 1.582 0.251
H 0.397 -1.022 -1.328
H -0.035 -2.158 0.702
H -0.540 0.596 2.039
H 0.315 -0.519 4.078
H 0.634 -2.039 3.127
H -1.793 -2.180 2.521
H -2.124 -0.658 3.466

OB(O)/C=C/C=C/C1CCC1, C8H13BO2

Rotational constants (GHz): 4.627, 0.288, 0.283

24
C8H13BO2
O -3.316 -1.752 2.840
B -3.251 -2.457 1.675
O -4.127 -3.499 1.516
C -2.207 -2.053 0.600
C -1.368 -1.013 0.769
C -0.378 -0.586 -0.200
C 0.438 0.462 -0.007
C 1.460 0.933 -0.970
C 1.454 2.425 -1.397
C 2.996 2.387 -1.402
C 2.911 1.161 -0.469
H -3.998 -2.095 3.420
H -4.026 -3.949 0.678
H -2.132 -2.608 -0.333
H -1.424 -0.442 1.690
H -0.308 -1.153 -1.123
H 0.355 1.021 0.922
H 1.470 0.296 -1.857
H 1.080 3.048 -0.584
H 0.932 2.686 -2.315
H 3.379 2.108 -2.383
H 3.531 3.264 -1.047
H 3.624 0.350 -0.600
H 2.903 1.466 0.577

OB(O)/C=C/C=C\Cc1ccccc1, C11H13BO2

Rotational constants (GHz): 1.609, 0.239, 0.224

27
C11H13BO2
O 1.852 -3.316 4.243
B 1.214 -2.808 3.141
O 1.086 -3.623 2.056
C 0.639 -1.368 3.076
C -0.003 -0.903 1.986
C -0.553 0.435 1.881
C -1.209 0.940 0.823
C -1.505 0.240 -0.469
C -0.778 0.883 -1.628
C -1.475 1.470 -2.680
C -0.795 2.062 -3.742
C 0.594 2.070 -3.760
C 1.299 1.486 -2.712
C 0.617 0.901 -1.653
H 1.911 -2.691 4.965
H 1.478 -4.484 2.215
H 0.740 -0.692 3.922
H -0.109 -1.570 1.138
H -0.408 1.075 2.745
H -1.546 1.969 0.879
H -2.579 0.282 -0.660
H -1.235 -0.814 -0.409
H -2.558 1.463 -2.671
H -1.351 2.515 -4.551
H 1.124 2.529 -4.583
H 2.380 1.489 -2.719
H 1.169 0.458 -0.833

OB(O)/C=C/C=C\OC(F)(F)F, C5H6BF3O3

Rotational constants (GHz): 2.387, 0.297, 0.277

18
C5H6BF3O3
O 1.659 0.289 -2.762
B 0.808 1.341 -2.618
O 0.776 2.280 -3.614
C -0.080 1.422 -1.344
C -0.039 0.481 -0.382
C -0.857 0.522 0.814
C -0.832 -0.392 1.785
O 0.036 -1.467 1.701
C -0.126 -2.422 2.638
F -1.342 -2.968 2.593
F 0.770 -3.361 2.422
F 0.039 -1.947 3.874
H 2.152 0.341 -3.584
H 0.157 2.989 -3.446
H -0.767 2.253 -1.202
H 0.636 -0.358 -0.494
H -1.543 1.347 0.945
H -1.446 -0.351 2.671